Calculated electron affinities of radicals (gas phase, 298.15 K, ±1.9 kJ/mol)

| radical | anion | electron affinity (kJ/mol) |
| --- | --- | --- |
| CC=C[O] | CC=C[O-] | 155 |
| O=[N+]([O-])C1(C(F)F)C[N]1 | O=[N+]([O-])C1(C(F)F)C[N-]1 | 247 |
| COP(=O)(OC)O[CH]S(C)=O | COP(=O)(OC)O[CH-]S(C)=O | 199 |
| [CH2]S(=O)COP(=O)(OC)OC | [CH2-]S(=O)COP(=O)(OC)OC | 217 |
| [C]#CC1CCOC1 | [C-]#CC1CCOC1 | 298 |
| CCc1cc(C([O])=O)cc(F)n1 | CCc1cc(C(=O)[O-])cc(F)n1 | 392 |
| CP(C)C=C[S] | CP(C)C=C[S-] | 232 |
| C[C](C(N)=O)C(=O)O | C[C-](C(N)=O)C(=O)O | 260 |
| CC(C([NH])=O)C(=O)O | CC(C([NH-])=O)C(=O)O | 379 |
| CC(C(N)=O)C([O])=O | CC(C(N)=O)C(=O)[O-] | 390 |
| [CH2]C(=O)OCCCCCOC | [CH2-]C(=O)OCCCCCOC | 190 |
| CN(C)C(=O)[CH]F | CN(C)C(=O)[CH-]F | 145 |
| N#CC(N)(Br)C[O] | N#CC(N)(Br)C[O-] | 305 |